Computed geometry (isolated molecules, Å, at the energy minimum)

CC(=O)C/C=C(/Cc1ccccc1)C1CC1, C15H18O:

34
CC(=O)C/C=C(/Cc1ccccc1)C1CC1
C 1.23 -1.10 -2.53
C 2.02 1.83 -1.23
C 1.19 -0.26 -0.05
H -0.70 1.97 -0.58
C 1.11 3.03 -1.01
C 0.98 -1.00 1.24
H 3.04 2.20 -1.31
H -0.54 2.49 -2.25
C -0.36 2.79 -1.22
C -3.20 -0.81 2.29
C -1.30 -2.07 1.51
C 0.50 -0.82 -1.25
H 1.59 -0.55 2.03
H 2.33 1.23 0.86
H 1.28 -2.04 1.13
H -0.05 -2.85 -2.00
C 0.78 -2.24 -1.66
H 1.74 1.33 -2.16
C -1.04 0.24 2.10
H -3.28 -2.88 1.73
C -0.48 -0.95 1.64
H -0.92 3.70 -1.00
H -0.54 -0.52 -1.36
O 1.55 4.10 -0.66
H 1.54 -2.78 -1.11
C 1.88 0.89 -0.07
H -0.88 -3.00 1.14
C -2.66 -2.00 1.83
H -2.80 1.24 2.79
H -0.41 1.12 2.19
H -4.25 -0.76 2.55
C -2.39 0.31 2.43
H 0.72 -0.93 -3.46
H 2.29 -0.90 -2.54

Rotational constants (GHz): 0.710, 0.365, 0.282

OCCc1ccc([SiH3])o1, C6H10O2Si:

19
OCCc1ccc([SiH3])o1
H -0.97 2.88 0.25
C -0.51 1.90 0.27
H -0.37 -1.71 2.23
C -0.84 0.81 1.13
H -0.37 -3.61 0.63
H 1.23 1.61 -3.19
C -0.50 -2.59 0.27
O 0.81 0.17 -0.22
H -1.58 0.78 1.91
H 1.18 -1.86 1.39
H 0.91 3.68 -2.00
H -2.03 -1.48 -0.12
C -0.00 -0.21 0.80
H 2.88 2.33 -1.61
H 0.00 -2.51 -0.69
O -1.89 -2.39 0.14
Si 1.43 2.31 -1.91
C 0.49 1.48 -0.55
C 0.13 -1.61 1.26

Rotational constants (GHz): 2.947, 0.713, 0.659

COC(O)(CC#N)CC#N, C6H8N2O2:

18
COC(O)(CC#N)CC#N
N 1.95 1.78 2.43
H -1.37 -1.68 1.24
H 2.07 1.01 -0.61
N -1.24 1.02 -2.83
H -2.53 -0.38 1.58
C 1.18 1.17 0.00
C -1.81 -0.76 0.86
H -0.44 -1.61 -1.26
H 1.06 -0.89 -1.81
H 0.59 1.97 -0.44
H -2.32 -0.95 -0.09
O 1.03 -1.14 0.72
C 0.10 -0.67 -1.34
C -0.65 0.26 -2.18
H 1.26 -0.83 1.60
C 0.35 -0.11 0.06
O -0.83 0.26 0.72
C 1.60 1.55 1.35

Rotational constants (GHz): 1.980, 0.975, 0.839

CC(=O)CCC(=O)/N=C/CO, C7H11NO3:

22
CC(=O)CCC(=O)/N=C/CO
O 1.30 -1.01 0.10
H 1.68 3.55 0.69
H 0.95 -4.00 -0.85
N -0.76 1.71 0.22
H 2.06 -3.40 0.42
H -0.21 0.23 -1.74
C 0.24 2.03 0.93
H -1.45 -2.28 -0.47
O -1.62 -0.21 1.13
H -0.85 3.75 -0.12
H 0.82 1.29 1.47
C 0.65 3.46 1.03
H 0.36 -3.78 0.79
H -1.93 -0.16 -1.72
C 1.04 -3.37 0.03
H 0.64 3.74 2.09
C 0.63 -1.96 -0.26
C -0.66 -1.76 -1.02
H -0.58 -2.25 -1.99
C -1.14 0.36 0.18
C -0.99 -0.29 -1.18
O -0.18 4.32 0.29

Rotational constants (GHz): 2.345, 0.538, 0.494

CC(=O)CCC(=O)/N=C\CO, C7H11NO3:

22
CC(=O)CCC(=O)/N=C\CO
O 0.03 -1.15 0.68
C -0.35 1.42 -0.77
H -1.67 0.64 -2.23
H -1.39 2.98 1.95
H 1.52 -3.15 0.29
H -1.94 -0.01 -0.62
H -0.83 -1.68 -2.20
H 0.90 2.35 2.65
C 0.32 -1.54 -0.43
O 0.77 1.66 -1.14
C 1.32 -2.64 -0.65
N -1.08 2.23 0.11
H 0.95 -3.35 -1.39
H 1.05 1.17 1.35
H 0.54 -0.60 -2.32
H -0.34 -0.12 2.42
C -1.17 0.27 -1.33
C 0.36 1.63 2.05
C -0.28 -0.91 -1.67
C -0.76 2.34 1.33
O -0.19 0.67 2.94
H 2.24 -2.21 -1.04

Rotational constants (GHz): 1.500, 0.869, 0.644

O=Cc1cnncc1NC(F)F, C6H5F2N3O:

17
O=Cc1cnncc1NC(F)F
H 1.69 1.48 -0.80
H -2.61 -0.87 1.78
C -1.22 1.34 1.50
C 0.14 0.15 -0.05
F 1.42 -0.17 -2.67
H 1.58 -2.07 -2.07
C 0.84 1.38 -0.15
C 1.54 -1.07 -1.66
N -0.53 2.46 1.38
H -0.12 -1.78 -0.59
O -1.64 -2.10 0.52
H -2.05 1.39 2.20
F 2.72 -0.79 -1.06
N 0.52 2.46 0.54
C -1.79 -1.02 1.06
C -0.95 0.15 0.83
N 0.47 -0.97 -0.76

Rotational constants (GHz): 1.307, 0.788, 0.538